Calculated enthalpies of isomers (gas phase, 298.15 K):

C10H19ClN2O2S2 (±1.1 kJ/mol)

| isomer | ΔH relative to the lowest isomer listed (kJ/mol) |
| --- | --- |
| NN[C@@]1(O)CC[C@@H]2CC[C@@](Cl)(CO)SC[C@H]2S1 | 0.0 |
| NN[C@@]1(O)CC[C@@H]2CC[C@](Cl)(CO)SC[C@H]2S1 | 4.3 |
| NN[C@@]1(O)CC[C@@H]2CC[C@@](Cl)(CO)SC[C@@H]2S1 | 8.4 |
| NN[C@@]1(O)CC[C@@H]2CC[C@](Cl)(CO)SC[C@@H]2S1 | 31.9 |

C4H5F3N2O3 (±0.9 kJ/mol)

| isomer | ΔH relative to the lowest isomer listed (kJ/mol) |
| --- | --- |
| N/C=N\OC(=O)COC(F)(F)F | 0.0 |
| N/C=N/OC(=O)COC(F)(F)F | 16.6 |

C5H6BrN3O2 (±2 kJ/mol)

| isomer | ΔH relative to the lowest isomer listed (kJ/mol) |
| --- | --- |
| COC(=O)c1nc(Br)nn1C | 0.0 |
| O=Cc1[nH]nnc1[C@@H](Br)CO | 79.4 |
| CC(=O)C[C@@H](Br)c1nnno1 | 154.2 |

C8H19N3O (±0.9 kJ/mol)

| isomer | ΔH relative to the lowest isomer listed (kJ/mol) |
| --- | --- |
| CO[C@H]1[C@H](N(C)C)CCN[C@@H]1N | 0.0 |
| CO[C@@H]1[C@H](N(C)C)CCN[C@@H]1N | 1.3 |
| CO[C@@H]1[C@H](N)NCC[C@H]1N(C)C | 4.0 |
| CO[C@@H]1[C@@H](N)NCC[C@@H]1N(C)C | 10.9 |

C13H13FN2 (±3 kJ/mol)

| isomer | ΔH relative to the lowest isomer listed (kJ/mol) |
| --- | --- |
| NCc1cc(Cc2ccccc2)cc(F)n1 | 0.0 |
| NCc1cc(F)cc(Cc2ccccc2)n1 | 14.8 |
| Fc1ccnnc1CCCc1ccccc1 | 113.8 |

C9H12O2S (±0.9 kJ/mol)

| isomer | ΔH relative to the lowest isomer listed (kJ/mol) |
| --- | --- |
| C[S@@](=O)/C=C/C=C/C=C\[C@@H]1CO1 | 0.0 |
| C[S@@](=O)/C=C/C=C/C=C\[C@H]1CO1 | 0.1 |
| C[S@@](=O)/C=C/C=C\C=C/[C@@H]1CO1 | 6.6 |
| C[S@@](=O)/C=C/C=C\C=C/[C@H]1CO1 | 11.0 |